## Proton affinities of O=CCS, calculated (gas phase, 298.15 K, ±0.4 kcal/mol)

ion formed,atom,proton affinity (kcal/mol)
[OH+]=CCS,O,189.0